**Computed conformers (isolated molecules, atoms numbered as in the SMILES, hydrogens last, ±0.1 kcal/mol)**

CC#C/C(O)=C\C(=O)Cc1ccc([N+](=O)[O-])cc1:

| conformer | shape | ΔE (kcal/mol) |
| --- | --- | --- |
| 1 | C3-C4-O5-H22 1°; C4-C6-C7-O8 -2°; C6-C7-C9-C10 77°; C7-C9-C10-C11 63°; C12-C13-N14-O15 1° | 0.00 |
| 2 | C3-C4-O5-H22 0°; C4-C6-C7-O8 2°; C6-C7-C9-C10 -70°; C7-C9-C10-C11 -63°; C12-C13-N14-O15 180° | 0.01 |
| 3 | C3-C4-O5-H22 0°; C4-C6-C7-O8 3°; C6-C7-C9-C10 80°; C7-C9-C10-C11 63°; C12-C13-N14-O15 180° | 0.02 |
| 4 | C3-C4-O5-H22 0°; C4-C6-C7-O8 1°; C6-C7-C9-C10 173°; C7-C9-C10-C11 84°; C12-C13-N14-O15 -179° | 0.46 |
| 5 | C3-C4-O5-H22 0°; C4-C6-C7-O8 -179°; C6-C7-C9-C10 179°; C7-C9-C10-C11 90°; C12-C13-N14-O15 -1° | 0.89 |

CC#CCC(=O)/C=C(/O)B(O)O:

| conformer | shape | ΔE (kcal/mol) |
| --- | --- | --- |
| 1 | C3-C4-C5-O6 131°; C4-C5-C7-C8 -178°; C7-C8-O9-H19 180°; C7-C8-B10-O11 1°; C8-B10-O11-H20 0°; hydrogen bond O9-H···O12 2.01 Å; hydrogen bond O11-H···O6 1.64 Å | 0.00 |
| 2 | C3-C4-C5-O6 138°; C4-C5-C7-C8 -177°; C7-C8-O9-H19 -180°; C7-C8-B10-O11 180°; C8-B10-O11-H20 180°; hydrogen bond O9-H···O11 2.01 Å; hydrogen bond O12-H···O6 1.64 Å | 0.01 |

CC#CCC(=O)/C=C(\O)B(O)O:

| conformer | shape | ΔE (kcal/mol) |
| --- | --- | --- |
| 1 | C3-C4-C5-O6 153°; C4-C5-C7-C8 -178°; C7-C8-O9-H19 0°; C7-C8-B10-O11 179°; C8-B10-O11-H20 0°; hydrogen bond O9-H···O6 1.68 Å | 0.00 |
| 2 | C3-C4-C5-O6 151°; C4-C5-C7-C8 -178°; C7-C8-O9-H19 0°; C7-C8-B10-O11 180°; C8-B10-O11-H20 0°; hydrogen bond O9-H···O6 1.68 Å | 0.01 |
| 3 | C3-C4-C5-O6 150°; C4-C5-C7-C8 -177°; C7-C8-O9-H19 0°; C7-C8-B10-O11 -180°; C8-B10-O11-H20 0°; hydrogen bond O9-H···O6 1.68 Å | 0.01 |
| 4 | C3-C4-C5-O6 162°; C4-C5-C7-C8 -177°; C7-C8-O9-H19 0°; C7-C8-B10-O11 -177°; C8-B10-O11-H20 0°; hydrogen bond O9-H···O6 1.67 Å | 2.60 |
| 5 | C3-C4-C5-O6 152°; C4-C5-C7-C8 -178°; C7-C8-O9-H19 0°; C7-C8-B10-O11 -179°; C8-B10-O11-H20 180°; hydrogen bond O9-H···O6 1.70 Å | 6.39 |

CC#CCC(=O)/C=C(\O)C#N:

| conformer | shape | ΔE (kcal/mol) |
| --- | --- | --- |
| 1 | C3-C4-C5-O6 155°; C4-C5-C7-C8 -177°; C7-C8-O9-H18 0°; hydrogen bond O9-H···O6 1.67 Å | 0.00 |
| 2 | C3-C4-C5-O6 -154°; C4-C5-C7-C8 178°; C7-C8-O9-H18 0°; hydrogen bond O9-H···O6 1.67 Å | 0.02 |
| 3 | C3-C4-C5-O6 -1°; C4-C5-C7-C8 180°; C7-C8-O9-H18 0°; hydrogen bond O9-H···O6 1.68 Å | 1.23 |
| 4 | C3-C4-C5-O6 1°; C4-C5-C7-C8 -180°; C7-C8-O9-H18 0°; hydrogen bond O9-H···O6 1.68 Å | 1.25 |

CC#CCC(=O)/C=C(/O)C(C)=O:

| conformer | shape | ΔE (kcal/mol) |
| --- | --- | --- |
| 1 | C3-C4-C5-O6 134°; C4-C5-C7-C8 161°; C7-C8-O9-H19 179°; C7-C8-C10-C11 -4°; hydrogen bond O9-H···O12 1.86 Å | 0.00 |
| 2 | C3-C4-C5-O6 -136°; C4-C5-C7-C8 -162°; C7-C8-O9-H19 -179°; C7-C8-C10-C11 4°; hydrogen bond O9-H···O12 1.86 Å | 0.01 |
| 3 | C3-C4-C5-O6 135°; C4-C5-C7-C8 161°; C7-C8-O9-H19 179°; C7-C8-C10-C11 -4°; hydrogen bond O9-H···O12 1.86 Å | 0.02 |
| 4 | C3-C4-C5-O6 -131°; C4-C5-C7-C8 -160°; C7-C8-O9-H19 -179°; C7-C8-C10-C11 4°; hydrogen bond O9-H···O12 1.86 Å | 0.04 |
| 5 | C3-C4-C5-O6 128°; C4-C5-C7-C8 -158°; C7-C8-O9-H19 -179°; C7-C8-C10-C11 4°; hydrogen bond O9-H···O12 1.85 Å | 0.32 |

CC#CCC(=O)/C=C(/O)C1CC1:

| conformer | shape | ΔE (kcal/mol) |
| --- | --- | --- |
| 1 | C3-C4-C5-O6 135°; C4-C5-C7-C8 -179°; C7-C8-O9-H19 0°; C7-C8-C10-C11 -145° | 0.00 |
| 2 | C3-C4-C5-O6 137°; C4-C5-C7-C8 -176°; C7-C8-O9-H19 -177°; C7-C8-C10-C11 149° | 2.56 |
| 3 | C3-C4-C5-O6 143°; C4-C5-C7-C8 -177°; C7-C8-O9-H19 -180°; C7-C8-C10-C11 -145° | 2.56 |
| 4 | C3-C4-C5-O6 -1°; C4-C5-C7-C8 -180°; C7-C8-O9-H19 180°; C7-C8-C10-C11 145° | 3.41 |